Calculated positions (Å) and forces (kcal/mol/Å, ±0.2), one bond to hydrogen stretched or pressed. Atoms in the order of the SMILES, hydrogens last

molecule             bond    relaxed length (Å)  length (Å)  force on H, away from its neighbour (kcal/mol/Å)  energy above the relaxed shape (kcal/mol)
CC(C)CSCC(N)=O       C3–H16  1.093               1.421       -101.7                                            22.6
CC(=O)O/C=C(\O)CC#N  O7–H15  0.964               0.887       117.3                                             4.1

CC(C)CSCC(N)=O

atom x y z Fx Fy Fz
C1 -1.359 1.460 -1.441 -0.7 -0.4 -0.4
C2 -0.157 0.586 -1.116 3.2 10.8 -0.1
C3 0.953 0.786 -2.142 22.8 75.2 1.7
C4 0.403 0.875 0.274 0.4 -0.4 1.0
S5 -0.732 0.611 1.659 0.0 -0.1 -0.1
C6 -1.008 -1.164 1.501 -0.3 -0.2 -0.1
C7 0.250 -2.015 1.562 0.3 -0.4 -0.5
N8 1.124 -1.690 2.547 0.4 -0.5 0.1
O9 0.419 -2.945 0.798 -0.2 0.5 0.3
H10 -1.739 1.235 -2.437 0.2 0.2 0.3
H11 -2.164 1.316 -0.724 -0.4 -0.4 0.4
H12 -1.075 2.515 -1.420 0.6 -0.3 0.0
H13 -0.460 -0.464 -1.152 1.3 -1.3 -1.7
H14 0.600 0.548 -3.145 1.8 7.2 -0.5
H15 1.812 0.149 -1.928 2.7 6.6 0.5
H16 1.392 2.137 -2.143 -31.1 -96.8 -0.2
H17 0.685 1.928 0.350 -0.2 -0.3 -0.7
H18 1.304 0.282 0.449 -0.3 0.3 -0.1
H19 -1.655 -1.434 2.336 -0.1 0.0 -0.1
H20 -1.524 -1.408 0.576 0.1 0.0 0.2
H21 1.994 -2.189 2.584 -0.3 0.4 0.0
H22 1.034 -0.806 3.015 0.1 0.2 0.1

CC(=O)O/C=C(\O)CC#N

atom x y z Fx Fy Fz
C1 2.995 1.359 -0.310 0.6 0.0 0.0
C2 1.548 1.404 0.065 0.1 -0.8 -0.4
O3 0.957 2.340 0.517 -0.5 0.8 0.4
O4 0.960 0.193 -0.171 0.4 0.1 -0.2
C5 -0.384 0.076 0.152 0.0 -1.8 -0.8
C6 -0.965 -1.084 -0.145 -2.5 0.9 1.3
O7 -0.315 -2.121 -0.738 -108.8 -29.8 19.3
C8 -2.394 -1.428 0.126 -0.3 0.1 0.2
C9 -3.138 -0.341 0.755 0.5 -0.5 -0.4
N10 -3.722 0.522 1.253 -0.4 0.5 0.3
H11 3.418 2.353 -0.223 -0.2 -0.2 0.0
H12 3.109 0.986 -1.325 -0.2 0.1 0.3
H13 3.518 0.677 0.358 -0.2 0.1 -0.3
H14 -0.865 0.919 0.617 -0.2 0.0 0.0
H15 0.524 -1.871 -0.880 111.6 30.3 -19.8
H16 -2.437 -2.306 0.773 0.1 0.1 -0.2
H17 -2.882 -1.698 -0.811 0.0 0.1 0.1